Heats of reaction, calculated (gas phase, 298.15 K, ±4 kJ/mol)

| reaction | reaction enthalpy (kJ/mol) | ΔG (kJ/mol) | log10 K |
| --- | --- | --- | --- |
| O=C(NC(F)C(F)(F)F)c1ccccc1 + ClCl (chlorine) ⇌ O=C(NC(F)C(F)(F)F)c1ccc(Cl)cc1 + Cl (hydrogen chloride) | -121 | -118 | 20.7 |
| CN(CN)C(=O)CCc1ccccc1 + C (methane) ⇌ CC(=O)N(C)CN + CCc1ccccc1 (ethylbenzene) | 20 | 5 | -0.9 |